Calculated proton affinities (gas phase, 298.15 K, machine-learned potential, ±1.9 kJ/mol)

**CC(CC#N)CCN**

ion formed,atom,proton affinity (kJ/mol)
CC(CC#N)CC[NH3+],N,935.1
CC(CC#[NH+])CCN,N,827.7

**CC(CC#N)CCO**

ion formed,atom,proton affinity (kJ/mol)
CC(CC#N)CC[OH2+],O,827.1
CC(CC#[NH+])CCO,N,821.0